Bond dissociation enthalpies, computed (gas phase, 298.15 K, machine-learned potential, ±2 kJ/mol)

C=CC=COc1ccccc1

bond,radicals formed,bond dissociation enthalpy (kJ/mol)
C-C,vinyl radical ([CH]=C) + [CH]=COc1ccccc1,497
C-H,C=CC=COc1cc[c]cc1 + hydrogen atom ([H]),475
C-H,C=CC=COc1[c]cccc1 + hydrogen atom ([H]),474
C-H,C=CC=COc1c[c]ccc1 + hydrogen atom ([H]),472
C-H,[CH]=CC=COc1ccccc1 + hydrogen atom ([H]),471
C-H,C=CC=[C]Oc1ccccc1 + hydrogen atom ([H]),458
C-H,C=C[C]=COc1ccccc1 + hydrogen atom ([H]),442
C-H,C=[C]C=COc1ccccc1 + hydrogen atom ([H]),424
C-O,[CH]=CC=C + phenoxy radical ([O]c1ccccc1),336
C-O,C=CC=C[O] + phenyl radical ([c]1ccccc1),292

CC(=O)Nc1nc(C(F)(F)F)cs1

bond,radicals formed,bond dissociation enthalpy (kJ/mol)
C-F,CC(=O)Nc1nc([C](F)F)cs1 + fluorine atom ([F]),505
C-H,CC(=O)Nc1nc(C(F)(F)F)[c]s1 + hydrogen atom ([H]),502
C-N,CC([NH])=O + FC(F)(F)c1cs[c]n1,479
C-C,CC(=O)Nc1n[c]cs1 + F[C](F)F,468
N-H,CC(=O)[N]c1nc(C(F)(F)F)cs1 + hydrogen atom ([H]),411
C-H,[CH2]C(=O)Nc1nc(C(F)(F)F)cs1 + hydrogen atom ([H]),410
C-C,methyl radical ([CH3]) + O=[C]Nc1nc(C(F)(F)F)cs1,384
C-N,acetyl radical (C[C]=O) + [NH]c1nc(C(F)(F)F)cs1,351

O=CC=NOC(=O)COc1ccccc1

bond,radicals formed,bond dissociation enthalpy (kJ/mol)
C-H,O=CC=NOC(=O)COc1cc[c]cc1 + hydrogen atom ([H]),476
C-H,O=CC=NOC(=O)COc1c[c]ccc1 + hydrogen atom ([H]),472
C-H,O=CC=NOC(=O)COc1[c]cccc1 + hydrogen atom ([H]),471
C-H,O=C[C]=NOC(=O)COc1ccccc1 + hydrogen atom ([H]),452
C-O,[O]CC(=O)ON=CC=O + phenyl radical ([c]1ccccc1),430
C-H,O=[C]C=NOC(=O)COc1ccccc1 + hydrogen atom ([H]),390
C-C,formyl radical ([CH]=O) + [CH]=NOC(=O)COc1ccccc1,371
C-H,O=CC=NOC(=O)[CH]Oc1ccccc1 + hydrogen atom ([H]),369
C-C,O=[C]ON=CC=O + [CH2]Oc1ccccc1,363
C-O,[O]N=CC=O + O=[C]COc1ccccc1,289
C-O,[CH2]C(=O)ON=CC=O + phenoxy radical ([O]c1ccccc1),247
N-O,[N]=CC=O + [O]C(=O)COc1ccccc1,220